Conformers, computed (gas phase, atoms numbered as in the SMILES, hydrogens last, ±0.4 kJ/mol):

CC(C)[C@@H]1O[C@@H]1CC#N:

{"conformer": "1", "shape": "C1-C2-C4-O5 165°; O5-C6-C7-C8 -157°", "delta_e_kj_per_mol": 0.0}
{"conformer": "2", "shape": "C1-C2-C4-O5 162°; O5-C6-C7-C8 82°", "delta_e_kj_per_mol": 5.0}
{"conformer": "3", "shape": "C1-C2-C4-O5 40°; O5-C6-C7-C8 -148°", "delta_e_kj_per_mol": 12.5}

CC(C)[C@@H]1O[C@@H]1Cc1ccccc1:

{"conformer": "1", "shape": "C1-C2-C4-O5 169°; O5-C6-C7-C8 -165°; C6-C7-C8-C9 107°", "delta_e_kj_per_mol": 0.0}
{"conformer": "2", "shape": "C1-C2-C4-O5 171°; O5-C6-C7-C8 -158°; C6-C7-C8-C9 110°", "delta_e_kj_per_mol": 0.2}
{"conformer": "3", "shape": "C1-C2-C4-O5 169°; O5-C6-C7-C8 -151°; C6-C7-C8-C9 120°", "delta_e_kj_per_mol": 0.9}
{"conformer": "4", "shape": "C1-C2-C4-O5 162°; O5-C6-C7-C8 80°; C6-C7-C8-C9 -65°", "delta_e_kj_per_mol": 0.9}